## Geometry, computed (gas phase, Å, at the energy minimum)

41
C13H23NO4
H 2.2708 -0.8256 3.1004
H -2.7993 0.3727 1.2282
H -2.7751 2.7509 -1.1454
H -0.0949 -3.3189 -3.2524
C -1.0674 1.6297 1.2694
C 0.8010 0.4089 2.2711
H 2.3380 0.1033 0.3007
H 1.2901 -3.5422 0.2553
H 0.4638 -4.1210 -1.7904
C -0.3295 2.7133 0.4688
H -0.2176 -1.1436 -2.0716
C 0.1688 2.2451 -0.8989
O 2.5248 -1.9614 0.2491
C 0.9831 -2.1705 1.9653
H 1.4516 -2.9364 2.5792
H -0.3198 -0.2846 0.7183
C 1.6935 -0.8201 2.1807
C 0.3784 -1.9586 -1.6639
H -0.9203 3.2678 -2.4663
O -2.3163 0.8037 -0.6798
N -0.2524 0.4393 1.4239
C 2.6331 -0.7210 0.9536
O 0.2489 -1.8326 -0.2472
H -1.1674 -3.4393 -1.8512
H 1.4210 -1.8011 -1.9444
C 1.2507 -2.4820 0.5043
H -0.0802 -2.1420 2.1880
C -2.4019 1.2209 0.6715
H 3.6759 -0.5968 1.2299
H -2.8619 1.5889 -2.4650
H 0.5556 1.2301 -0.7926
C -0.8648 2.2681 -2.0273
H -3.1083 2.0532 0.7568
H -0.5324 1.5987 -2.8226
H -1.2556 2.0207 2.2714
H 0.5225 3.0189 1.0763
C -2.2754 1.8881 -1.5960
C -0.1354 -3.2923 -2.1638
O 1.0606 1.3188 3.0468
H 1.0195 2.8586 -1.1986
H -0.9757 3.5903 0.3683

Structure: CCO[C@@H]1C[C@H](C(=O)N[C@H]2CCCCOC2)CO1

28
C10H12N2O4
C -1.0755 -0.9552 0.9262
C -2.1913 -2.3086 -1.2198
H -4.1314 -3.8450 -0.4641
H 2.9234 4.8998 0.1933
C 1.7741 1.9997 -0.5044
H -0.5666 -1.5206 -2.3662
C 1.0082 0.9725 0.3204
H 2.1815 -0.9328 0.5651
O 2.0467 3.0877 0.1971
C -1.0335 -1.5670 -1.3906
H -2.6227 -2.8261 -2.0667
H 0.9344 0.0480 -1.4844
C -2.8131 -2.3863 0.0282
C -2.2400 -1.6978 1.0934
C -0.4616 -0.8792 -0.3210
C 2.7820 4.0943 -0.5161
O 2.4769 -0.5740 1.4247
H 2.2143 4.4295 -1.3792
O 2.0697 1.8280 -1.6611
N 0.7516 -0.1761 -0.5149
H -4.1864 -3.3942 1.1268
H -0.6520 -0.4537 1.7860
H -2.7041 -1.7409 2.0699
C 1.8265 0.5821 1.5688
O 1.8721 1.2493 2.5607
N -4.0189 -3.0831 0.1841
H 3.7372 3.6941 -0.8434
H 0.0984 1.4554 0.6870

Structure: COC(=O)[C@@H](Nc1ccc(N)cc1)C(=O)O